**Computed bond dissociation enthalpies of CN(c1cnn[nH]1)C1COC(C(C)(C)C)c2n[nH]cc21 (isolated molecules, 298.15 K, ±0.03 eV)**

bond: radicals formed | bond dissociation enthalpy (eV)
C-N: C[N]c1cnn[nH]1 + CC(C)(C)C1OC[CH]c2c[nH]nc21 | 2.607
C-N: [CH3] + CC(C)(C)C1OCC([N]c2cnn[nH]2)c2c[nH]nc21 | 2.865
C-C: CN(c1cnn[nH]1)C1CO[CH]c2n[nH]cc21 + C[C](C)C | 3.294
N-H: CN(C1=CN=N[N]1)C1COC(C(C)(C)C)c2n[nH]cc21 + [H] | 3.649
C-H: CN(c1cnn[nH]1)C1CO[C](C(C)(C)C)c2n[nH]cc21 + [H] | 3.725
C-H: CN([C]1COC(C(C)(C)C)c2n[nH]cc21)c1cnn[nH]1 + [H] | 3.737
C-C: C[C](C)C1OCC(N(C)c2cnn[nH]2)c2c[nH]nc21 + [CH3] | 3.749
C-H: [CH2]N(c1cnn[nH]1)C1COC(C(C)(C)C)c2n[nH]cc21 + [H] | 3.943
C-H: CN(c1cnn[nH]1)C1[CH]OC(C(C)(C)C)c2n[nH]cc21 + [H] | 4.189
C-H: [CH2]C(C)(C)C1OCC(N(C)c2cnn[nH]2)c2c[nH]nc21 + [H] | 4.414
C-N: C[N]C1COC(C(C)(C)C)c2n[nH]cc21 + [c]1cnn[nH]1 | 4.543
N-H: CN(c1cnn[nH]1)C1COC(C(C)(C)C)C2=N[N]C=C21 + [H] | 4.702
C-H: CN(c1[c]nn[nH]1)C1COC(C(C)(C)C)c2n[nH]cc21 + [H] | 5.159
C-H: CN(c1cnn[nH]1)C1COC(C(C)(C)C)c2n[nH][c]c21 + [H] | 5.180